Conformers (computed, gas phase, atoms numbered as in the SMILES, hydrogens last, ±0.4 kJ/mol):

OCCc1cccnc1-c1ccncc1:

conformer: shape | ΔE (kJ/mol)
- 1: H16-O1-C2-C3 66°; O1-C2-C3-C4 -62°; C2-C3-C4-C5 96°; N8-C9-C10-C11 124° | 0.00
- 2: H16-O1-C2-C3 -173°; O1-C2-C3-C4 63°; C2-C3-C4-C5 -93°; N8-C9-C10-C11 -122° | 2.38
- 3: H16-O1-C2-C3 60°; O1-C2-C3-C4 58°; C2-C3-C4-C5 83°; N8-C9-C10-C11 121° | 2.95
- 4: H16-O1-C2-C3 174°; O1-C2-C3-C4 179°; C2-C3-C4-C5 -101°; N8-C9-C10-C11 -125° | 3.07
- 5: H16-O1-C2-C3 -74°; O1-C2-C3-C4 -63°; C2-C3-C4-C5 83°; N8-C9-C10-C11 78° | 8.53

COC(=O)c1cc(C#N)oc1S:

- 1: C1-O2-C3-O4 0°; O2-C3-C5-C6 0°; O10-C11-S12-H17 180° | 0.00
- 2: C1-O2-C3-O4 0°; O2-C3-C5-C6 0°; O10-C11-S12-H17 0° | 8.50
- 3: C1-O2-C3-O4 0°; O2-C3-C5-C6 180°; O10-C11-S12-H17 179° | 10.19
- 4: C1-O2-C3-O4 0°; O2-C3-C5-C6 180°; O10-C11-S12-H17 0° | 10.51

CP(C)C[C@@H](Br)[N+](=O)[O-]:

- 1: C1-P2-C4-C5 -179°; P2-C4-C5-Br6 170°; C4-C5-N7-O8 -55° | 0.00
- 2: C1-P2-C4-C5 65°; P2-C4-C5-Br6 175°; C4-C5-N7-O8 125° | 1.92
- 3: C1-P2-C4-C5 -81°; P2-C4-C5-Br6 177°; C4-C5-N7-O8 -46° | 2.41
- 4: C1-P2-C4-C5 -100°; P2-C4-C5-Br6 68°; C4-C5-N7-O8 130° | 3.68
- 5: C1-P2-C4-C5 168°; P2-C4-C5-Br6 63°; C4-C5-N7-O8 128° | 4.63

O/N=C(\F)Cc1ccc(Cl)cc1:

- 1: H13-O1-N2-C3 -180°; N2-C3-C5-C6 113°; C3-C5-C6-C7 94° | 0.00
- 2: H13-O1-N2-C3 -1°; N2-C3-C5-C6 -114°; C3-C5-C6-C7 75° | 7.52

N#CCS(=O)(=O)NCO:

- 1: C2-C3-S4-O5 -170°; C3-S4-N7-C8 104°; S4-N7-C8-O9 72°; N7-C8-O9-H15 -72° | 0.00
- 2: C2-C3-S4-O5 -65°; C3-S4-N7-C8 67°; S4-N7-C8-O9 -68°; N7-C8-O9-H15 -72° | 2.08
- 3: C2-C3-S4-O5 56°; C3-S4-N7-C8 -101°; S4-N7-C8-O9 -72°; N7-C8-O9-H15 69° | 4.05
- 4: C2-C3-S4-O5 170°; C3-S4-N7-C8 73°; S4-N7-C8-O9 -73°; N7-C8-O9-H15 -178° | 7.51
- 5: C2-C3-S4-O5 63°; C3-S4-N7-C8 -102°; S4-N7-C8-O9 -71°; N7-C8-O9-H15 70°; hydrogen bond O9-H···O5 2.27 Å | 9.78

NC[C@@](F)(C(=O)c1ccccn1)c1ccc(C(=O)O)cn1:

- 1: H22-N1-C2-C3 -64°; N1-C2-C3-F4 -53°; C2-C3-C5-O6 3°; C3-C5-C7-C8 173°; C2-C3-C13-C14 96° | 0.00
- 2: H22-N1-C2-C3 -55°; N1-C2-C3-F4 58°; C2-C3-C5-O6 1°; C3-C5-C7-C8 173°; C2-C3-C13-C14 102° | 1.34
- 3: H22-N1-C2-C3 -56°; N1-C2-C3-F4 179°; C2-C3-C5-O6 -1°; C3-C5-C7-C8 177°; C2-C3-C13-C14 92° | 2.67
- 4: H22-N1-C2-C3 62°; N1-C2-C3-F4 179°; C2-C3-C5-O6 1°; C3-C5-C7-C8 172°; C2-C3-C13-C14 92° | 2.70
- 5: H22-N1-C2-C3 65°; N1-C2-C3-F4 -70°; C2-C3-C5-O6 -121°; C3-C5-C7-C8 -167°; C2-C3-C13-C14 -179° | 5.50